# Proton affinities (computed, gas phase, 298.15 K, ±0.5 kcal/mol)

## COC(=O)CC(O)CSC

{"ion_formed": "COC(=[OH+])CC(O)CSC", "atom": "O", "proton_affinity_kcal_per_mol": 211.6}
{"ion_formed": "COC(=O)CC(O)C[SH+]C", "atom": "S", "proton_affinity_kcal_per_mol": 206.9}

## COC(=O)CC(O)Cc1ccccc1

{"ion_formed": "COC(=[OH+])CC(O)Cc1ccccc1", "atom": "O", "proton_affinity_kcal_per_mol": 213.3}
{"ion_formed": "C[OH+]C(=O)CC(O)Cc1ccccc1", "atom": "O", "proton_affinity_kcal_per_mol": 194.9}